**Calculated enthalpies of isomers (isolated molecules, 298.15 K)**

C10H8N2O2 (±1 kJ/mol)

isomer: enthalpy above the lowest of these (kJ/mol)
N#C[C@@H]1C[C@H]1c1ccc([N+](=O)[O-])cc1: 0
N#C[C@@H]1C[C@@H]1c1ccc([N+](=O)[O-])cc1: 1

C7H13N (±1.5 kJ/mol)

CCCC(C)(C)C#N: 0
CCCC[C@@H](C)C#N: 7
C#CCC(C)(C)CN: 159
C#CC(C)(C)CCN: 170
C#CCC[C@@H](C)CN: 176
C#C[C@@H](C)CCCN: 176

C12H22N4O6SSi (±1.4 kJ/mol)

C[Si](C)(C)C[C@@]12CNC[C@H](Oc3conn3)[C@]1(S(N)(=O)=O)OCO2: 0
C[Si](C)(C)C[C@@]12CNC[C@@H](Oc3conn3)[C@]1(S(N)(=O)=O)OCO2: 2
C[Si](C)(C)C[C@@]12CNC[C@H](Oc3conn3)[C@@]1(S(N)(=O)=O)OCO2: 47
C[Si](C)(C)C[C@@]12CNC[C@@H](Oc3conn3)[C@@]1(S(N)(=O)=O)OCO2: 58

C17H15N (±3 kJ/mol)

Nc1ccc2cccc(Cc3ccccc3)c2c1: 0
Nc1cccc2ccc(Cc3ccccc3)cc12: 3
c1ccc(Cc2ccc(-c3ccccc3)[nH]2)cc1: 44
C=Cc1ccc2c(Cc3ccccc3)c[nH]c2c1: 77
c1ccc(-c2c[nH]c3cc(C4CC4)ccc23)cc1: 104
c1ccc(-c2ccc3c(C4CC4)c[nH]c3c2)cc1: 105

C11H13NO2 (±3 kJ/mol)

Nc1ccc([C@@H]2CC[C@@H](O)C2=O)cc1: 0
O=C1[C@@H](CO)CC[C@@H]1c1ccncc1: 28
CO[C@@H]1CC[C@H](c2ccncc2)C1=O: 78
CC#C[C@@H]1C(=O)NC(=O)[C@H]1C1CCC1: 139
C#CC[C@@H]1C(=O)NC(=O)[C@H]1C1CCC1: 142

C7H12FNO3 (±0.9 kJ/mol)

CO/C(CCC(=O)O)=N/CCF: 0
CO/C(CCC(=O)O)=N\CCF: 11

C7H10O4S (±0.9 kJ/mol)

COC(=O)CC(=O)/C=C/[S@@](C)=O: 0
COC(=O)CC(=O)/C=C\[S@@](C)=O: 9

C9H18N8O3S2 (±1.3 kJ/mol)

CS(=O)(=O)[C@@H]1CCCS[C@H]1NC(=O)n1nnnc1N(N)CN: 0
CS(=O)(=O)[C@@H]1CCCS[C@@H]1NC(=O)n1nnnc1N(N)CN: 0